## Conformers of C#CCCC(O)(O)C(=O)O (calculated, gas phase, atoms numbered as in the SMILES, hydrogens last, ±0.1 kcal/mol)

conformer: shape, relative energy (kcal/mol)
1: C2-C3-C4-C5 -66°; C3-C4-C5-O6 -52°; C4-C5-O6-H16 -105°; C4-C5-O7-H17 -45°; C4-C5-C8-O9 87°; hydrogen bond O6-H···O9 2.14 Å; hydrogen bond O10-H···O7 1.95 Å, 0.00
2: C2-C3-C4-C5 -178°; C3-C4-C5-O6 -67°; C4-C5-O6-H16 154°; C4-C5-O7-H17 134°; C4-C5-C8-O9 -134°; hydrogen bond O7-H···O9 2.01 Å, 0.63
3: C2-C3-C4-C5 -64°; C3-C4-C5-O6 -170°; C4-C5-O6-H16 161°; C4-C5-O7-H17 135°; C4-C5-C8-O9 -135°; hydrogen bond O7-H···O9 2.01 Å, 0.68
4: C2-C3-C4-C5 178°; C3-C4-C5-O6 -57°; C4-C5-O6-H16 -101°; C4-C5-O7-H17 -153°; C4-C5-C8-O9 92°; hydrogen bond O6-H···O9 2.11 Å; hydrogen bond O10-H···O7 2.08 Å, 1.13
5: C2-C3-C4-C5 178°; C3-C4-C5-O6 -177°; C4-C5-O6-H16 -96°; C4-C5-O7-H17 -145°; C4-C5-C8-O9 82°; hydrogen bond O6-H···O9 2.19 Å; hydrogen bond O10-H···O7 2.01 Å, 1.91